Geometry and vibrations of CC#C/C=C/C=C\P(C)C, C9H13P, computed (isolated molecules, Å, at the energy minimum)

23
C9H13P
C 4.65 0.37 -3.01
C 3.22 0.23 -2.73
C 2.05 0.12 -2.48
C 0.65 -0.00 -2.22
C 0.12 -0.02 -0.98
C -1.31 -0.15 -0.77
C -1.93 -0.18 0.42
P -1.11 -0.06 2.03
C -1.90 -1.50 2.85
C -2.14 1.27 2.77
H 5.19 -0.53 -2.72
H 5.07 1.21 -2.46
H 4.81 0.53 -4.07
H 0.00 -0.08 -3.08
H 0.76 0.05 -0.11
H -1.91 -0.22 -1.68
H -3.02 -0.28 0.43
H -2.99 -1.49 2.71
H -1.50 -2.43 2.43
H -1.68 -1.48 3.91
H -3.21 1.07 2.65
H -1.90 2.22 2.29
H -1.91 1.36 3.83

Vibrational wavenumbers, cm⁻¹: 17, 23, 51, 77, 135, 146, 181, 205, 213, 218, 258, 269, 292, 334, 396, 482, 496, 588, 688, 723, 739, 739, 815, 831, 869, 891, 926, 969, 973, 1018, 1053, 1057, 1096, 1199, 1228, 1281, 1314, 1324, 1329, 1394, 1419, 1467, 1467, 1476, 1482, 1491, 1491, 1606, 1665, 2291, 3024, 3026, 3047, 3102, 3112, 3112, 3119, 3124, 3130, 3130, 3138, 3150, 3184
Zero-point energy: 118.8 kcal/mol
Entropy at 298.15 K (vibrations below 60 cm^-1 counted as 60): 482.2 J/(mol K)
Rotational constants (GHz): 2.625, 0.343, 0.330